Geometry, computed (isolated molecules, Å, at the energy minimum):

25
C11H12N2
H 1.2986 -1.5524 -1.1763
H 2.2487 -1.1020 2.3373
H 0.1647 -0.5075 2.7302
H 1.7661 -2.3937 0.3079
C -1.9160 0.5418 -0.3690
C 0.0759 0.6732 -1.7363
C 2.4291 -0.2422 1.6771
C 1.9309 -1.4911 -0.2955
C 0.2458 -0.0622 0.6445
C -2.5400 0.3575 0.8891
H -3.6066 0.5141 0.9546
H 1.1496 0.6200 -1.8414
H 2.9731 -1.4706 -0.6121
C -0.5153 0.3630 -0.4909
C -1.7839 0.0125 1.9748
C -0.7234 1.0688 -2.7754
N 1.6332 -0.2811 0.4658
H 2.2216 0.6727 2.2270
H -2.2508 -0.1138 2.9415
N -2.7037 0.9202 -1.4164
H -2.7643 1.4501 -3.3841
H -0.3063 1.3261 -3.7382
C -0.3923 -0.2082 1.8550
H 3.4813 -0.2515 1.3978
C -2.1163 1.1561 -2.5670

Structure: CN(C)c1cccc2ncccc12

32
C16H15N
H 2.3147 1.6415 0.6005
N 1.5958 -0.0421 1.5968
H 2.4617 1.2919 2.9153
H -0.7619 2.8706 -0.4730
C 2.2467 0.5660 0.4419
C 2.3540 0.2145 2.8037
C 0.2566 -4.0109 1.0230
H 1.8209 -0.1708 3.6700
C -0.2739 -2.9695 0.2760
C 1.6820 -2.4308 2.1591
H 1.6716 0.3894 -0.4604
H -3.8955 1.8148 -4.1483
C -1.7048 1.3116 -1.6049
C -1.0629 0.2617 -0.8833
H 1.6499 -4.5294 2.5712
C 1.2291 -3.7327 1.9739
H -3.4296 4.1743 -3.5655
H -2.7928 -0.0108 -2.8971
C -2.9480 3.3761 -3.0190
H -1.0505 -3.1561 -0.4521
H 3.3616 -0.2242 2.7823
C 1.1691 -1.3698 1.4079
H 3.2612 0.1694 0.3022
C -2.5939 1.0213 -2.6466
H -1.8584 4.7010 -1.7274
H 2.4510 -2.2446 2.8930
C -0.4928 -0.6099 -0.2635
C -2.0647 3.6718 -1.9851
C 0.1530 -1.6513 0.4643
H -0.0932 -5.0214 0.8715
C -1.4460 2.6489 -1.2799
C -3.2100 2.0494 -3.3465

Structure: CN(C)c1ccccc1C#Cc1ccccc1

42
C16H22N2OS
C 1.0167 1.4283 -1.8364
C -0.3638 -1.7668 1.9162
H -2.2344 -1.1889 3.8556
H 0.9922 4.0810 -3.9605
C 1.0677 4.2348 -1.8199
H 1.2124 -0.5443 -3.8906
H 3.0695 -0.3923 -2.2595
O 1.3308 2.1129 1.7487
C 0.9975 2.1537 -3.0286
H 1.2266 -0.4060 2.5770
H -0.4245 0.2956 4.0740
H 1.1144 4.0272 0.3258
H -2.0611 -3.1106 -0.5903
C -1.6848 -3.4467 0.3742
C -2.4929 -2.8239 1.5236
C 1.0350 2.1297 -0.6145
H -1.6951 -4.5333 0.3935
H 2.6957 -0.0731 -0.5560
H -0.9617 1.3032 2.7499
C 1.0836 3.5220 -0.6288
N 0.3419 0.3020 0.8348
C 1.0112 3.5443 -3.0222
H 2.2219 -1.6150 -1.2785
H -2.4061 -3.4378 2.4227
C 2.3309 -0.5474 -1.4635
H 1.0891 5.3149 -1.8073
H -3.5468 -2.7607 1.2534
H 0.9830 1.6314 -3.9736
H -2.9955 0.0373 2.8473
H -1.9641 -0.8791 0.8443
H 0.2181 -0.2094 -0.0339
C 0.9424 1.5093 0.7557
C -1.8467 -1.4756 1.7559
S 0.0599 -2.8633 0.5403
H 0.4017 -1.6986 -2.8218
C -0.8059 0.2719 3.0548
C 0.2438 -0.3835 2.1065
C -2.1061 -0.5798 2.9588
H -0.2185 -2.3117 2.8528
H -0.4354 -0.2169 -3.3089
N 1.0282 0.0043 -1.8346
C 0.5295 -0.6385 -3.0362

Structure: CN(C)c1ccccc1C(=O)N[C@H]1CC[C@@H]2CCS[C@H]21

30
C11H14N4O
H 2.1324 2.1636 0.7828
H 1.5876 2.1848 -3.4595
C -1.7689 -2.6427 -0.0118
H 1.0268 1.9478 2.6477
H -0.3927 0.7330 -3.2013
H 0.4325 -0.9944 2.7059
O -2.3652 0.1550 0.0737
H 1.8952 -0.2724 2.0014
H -1.1857 -4.6855 0.1664
C -0.2581 0.6226 -1.0718
H -1.7735 0.2645 0.8400
C 0.1641 1.0475 -2.3282
C 1.2772 1.8649 -2.4752
C 0.0251 1.5978 2.3728
N -0.0249 -3.5556 -1.0535
N 0.0438 0.5529 1.3545
C 0.8617 -0.5780 1.7949
H -2.6295 -2.5925 0.6270
H -0.4472 1.1996 3.2702
C 0.4647 1.0247 0.0565
C 1.5767 1.8511 -0.0905
H 2.8469 2.9141 -1.4513
H 0.8748 -1.3453 1.0248
H -2.0504 -0.1506 -1.8883
N -1.0481 -3.7670 -0.2149
C -1.1294 -1.7032 -0.7793
N -0.0727 -2.2994 -1.3987
H -0.5570 2.4439 2.0145
C 1.9828 2.2729 -1.3506
C -1.4889 -0.2539 -0.9581

Structure: CN(C)c1ccccc1[C@H](O)c1c[nH]nn1

52
C17H28N6O
H -6.4500 0.0388 2.1768
H -4.0072 2.4952 1.8442
H -2.4436 -0.2974 -0.3905
H -6.3577 -1.8905 3.6842
C 5.0816 0.5607 -1.0087
H 4.6712 4.0426 -3.6590
C -3.2614 -2.1063 2.3431
H -6.4305 0.5850 -0.1362
H -0.6016 -1.3815 1.7989
N 2.3612 0.5578 -0.4339
H 5.6978 -1.3878 -2.6063
H -0.1884 -0.3584 -1.0748
C -3.2941 -1.0193 1.4681
C 4.9223 -1.6538 -1.8925
C -3.6045 1.9797 0.9617
C -5.7909 1.3992 0.1966
H -6.2824 1.9176 1.0318
N 4.1719 -0.4429 -1.5665
H 0.6650 1.2988 0.5298
C 1.1870 0.3492 0.4119
C -2.1729 -0.7440 0.5611
H 1.3769 -2.4195 0.5322
H -2.3836 -2.7386 2.3537
H 3.8558 2.2087 -0.8600
H -3.5124 2.7016 0.1508
N 4.2911 3.5764 -2.8533
H -5.6828 2.1116 -0.6197
H 3.3955 -1.0639 0.3109
H 5.1560 0.4568 0.0792
H 6.0612 0.3962 -1.4461
C -4.3467 -2.4219 3.1500
C 4.9703 2.4037 -2.5580
H 5.3925 -2.1048 -1.0066
C -5.5512 -0.5581 2.2145
N 2.2289 -1.7526 -1.2362
H 1.5370 0.0488 1.4039
H 2.0603 0.8994 -1.3438
C 3.0599 -0.7039 -0.6786
C -5.4982 -1.6499 3.0744
H 0.4230 -2.7367 -0.9084
H 4.0993 4.1893 -2.0794
N 4.7173 1.9226 -1.2964
O 5.7104 1.8615 -3.3543
C 1.0454 -1.9892 -0.4181
C 0.2320 -0.7209 -0.1301
H 4.2659 -2.3929 -2.3356
N -4.4767 0.8904 0.5364
H -2.6156 1.6014 1.2041
H 1.9588 -1.4715 -2.1739
H -4.3026 -3.2775 3.8082
C -4.4571 -0.2224 1.4147
C -0.8833 -0.9864 0.8256

Structure: CN(C)c1ccccc1/C=C/[C@@H]1CN[C@@H](N(C)CNC(N)=O)NC1

38
C14H20N2O2
O -1.7232 -2.1463 1.5059
H -3.1392 -1.3725 0.0237
C 0.6870 2.3203 -2.1545
H 3.6757 -1.1909 1.4613
C -3.3353 0.9890 -2.4084
H 0.7769 -3.6019 1.0918
H 2.1227 -3.1731 2.1400
C -3.7166 -0.0623 -1.5893
H 0.2527 0.0560 0.4052
H 0.6687 1.6286 -2.9938
H 3.3755 -0.3766 -0.0862
C 2.9016 -0.9047 0.7380
H 0.2045 3.2586 -2.4599
H -0.4957 3.5522 -0.1073
H 2.1473 -0.8112 3.2251
C -0.7354 -1.4456 1.3595
H 1.0729 2.8782 0.4048
H 1.4576 -1.8473 -0.5311
H 0.7879 0.2860 2.9206
C -1.2234 1.1338 -1.2404
C 0.5326 -1.7342 2.1560
C -2.0905 1.5869 -2.2266
H 0.1740 -2.1707 3.0888
O 2.0241 0.0349 1.3490
C 1.3989 -2.7719 1.4251
H -3.9988 1.3531 -3.1796
H -4.6838 -0.5271 -1.7164
H 1.7236 2.5453 -1.9063
C -1.6066 0.0424 -0.4331
C 2.1516 -2.1359 0.2605
H -0.4332 2.1613 0.9888
C -2.8593 -0.5430 -0.6028
N 0.0600 1.7059 -0.9995
N -0.6513 -0.3974 0.4925
C 1.3864 -0.5165 2.4922
C 0.0481 2.6292 0.1327
H 2.8588 -2.8466 -0.1694
H -1.7970 2.4142 -2.8569

Structure: CN(C)c1ccccc1NC(=O)[C@H]1CCCOC1